## Proton affinities, calculated (isolated molecules, 298.15 K, ±0.02 eV)

### CC(C)(C)c1cnccc1CN

{"ion_formed": "CC(C)(C)c1c[nH+]ccc1CN", "atom": "N", "proton_affinity_ev": 10.135}
{"ion_formed": "CC(C)(C)c1cnccc1C[NH3+]", "atom": "N", "proton_affinity_ev": 9.480}

### CC(C)(C)c1cnccc1CO

{"ion_formed": "CC(C)(C)c1c[nH+]ccc1CO", "atom": "N", "proton_affinity_ev": 10.073}
{"ion_formed": "CC(C)(C)c1cnccc1C[OH2+]", "atom": "O", "proton_affinity_ev": 8.226}

### CC(C)(C)c1cnccc1Cc1ccccc1

{"ion_formed": "CC(C)(C)c1c[nH+]ccc1Cc1ccccc1", "atom": "N", "proton_affinity_ev": 10.120}

### CC(C)(C)c1cnccc1O

{"ion_formed": "CC(C)(C)c1c[nH+]ccc1O", "atom": "N", "proton_affinity_ev": 10.041}
{"ion_formed": "CC(C)(C)c1cnccc1[OH2+]", "atom": "O", "proton_affinity_ev": 7.608}

### CC(C)(C)c1cnccc1S(C)(=O)=O

{"ion_formed": "CC(C)(C)c1c[nH+]ccc1S(C)(=O)=O", "atom": "N", "proton_affinity_ev": 9.548}
{"ion_formed": "CC(C)(C)c1cnccc1S(C)(=O)=[OH+]", "atom": "O", "proton_affinity_ev": 8.409}

### CC(C)(C)c1cnccc1[N+](=O)[O-]

{"ion_formed": "CC(C)(C)c1c[nH+]ccc1[N+](=O)[O-]", "atom": "N", "proton_affinity_ev": 9.400}

### CC(C)c1ccncc1Br

{"ion_formed": "CC(C)c1cc[nH+]cc1Br", "atom": "N", "proton_affinity_ev": 9.696}

### CC(C)c1ccncc1C(=O)O

{"ion_formed": "CC(C)c1cc[nH+]cc1C(=O)O", "atom": "N", "proton_affinity_ev": 9.693}
{"ion_formed": "CC(C)c1ccncc1C(O)=[OH+]", "atom": "O", "proton_affinity_ev": 8.483}